# Computed acidities of CN=C(C)C(N)=O (isolated molecules, 298.15 K, from a machine-learned potential, ±1.8 kJ/mol)

ion formed: atom; deprotonation enthalpy (kJ/mol)
- CN=C(C)C([NH-])=O: N; 1496.1